Interaction energies, computed (isolated molecules, molecules kept rigid in the shapes that they have in contact, zero with the same shapes far apart, from a machine-learned potential, ±0.004 eV):

NC(=S)NC=O and ammonia, N, H···N:

| distance (Å) | energy (eV) |
| --- | --- |
| 1.49 | -0.208 |
| 1.69 | -0.431 |
| 1.89 | -0.481 |
| 2.09 | -0.453 |
| 2.29 | -0.397 |
| 2.59 | -0.305 |
| 2.89 | -0.226 |
| 3.39 | -0.135 |
| 3.89 | -0.082 |
| 4.89 | -0.035 |
| 5.89 | -0.018 |
| 7.89 | -0.006 |

hydrogen sulfide, S and furan, c1ccoc1, S···C:

| distance (Å) | energy (eV) |
| --- | --- |
| 3.39 | -0.053 |
| 3.59 | -0.106 |
| 3.79 | -0.118 |
| 3.99 | -0.111 |
| 4.19 | -0.097 |
| 4.49 | -0.075 |
| 4.79 | -0.056 |
| 5.29 | -0.033 |
| 5.79 | -0.021 |
| 6.79 | -0.009 |
| 7.79 | -0.004 |
| 9.79 | -0.001 |

C=C(S)C1CC1 and benzene, c1ccccc1, C···C:

| distance (Å) | energy (eV) |
| --- | --- |
| 3.29 | -0.065 |
| 3.49 | -0.134 |
| 3.69 | -0.149 |
| 3.89 | -0.140 |
| 4.09 | -0.123 |
| 4.39 | -0.094 |
| 4.69 | -0.071 |
| 5.19 | -0.043 |
| 5.69 | -0.027 |
| 6.69 | -0.011 |
| 7.69 | -0.006 |
| 9.69 | -0.002 |

O=C(Br)C[SiH3] and benzene, c1ccccc1, Br···C:

| distance (Å) | energy (eV) |
| --- | --- |
| 3.51 | -0.138 |
| 3.71 | -0.215 |
| 3.91 | -0.233 |
| 4.11 | -0.222 |
| 4.31 | -0.198 |
| 4.61 | -0.159 |
| 4.91 | -0.123 |
| 5.41 | -0.079 |
| 5.91 | -0.051 |
| 6.91 | -0.024 |
| 7.91 | -0.012 |
| 9.91 | -0.004 |